# Vibrations (calculated, isolated molecules, harmonic)

## CC(=O)O[C@H]1COC(=O)[C@@H]1C(C)(C)C, C10H16O4

Frequencies (harmonic, cm-1): 43, 52, 54, 79, 106, 126, 169, 184, 228, 232, 260, 270, 293, 313, 323, 374, 407, 412, 447, 515, 547, 610, 646, 670, 711, 773, 810, 880, 882, 928, 953, 954, 968, 989, 1002, 1028, 1049, 1058, 1073, 1076, 1107, 1133, 1201, 1211, 1237, 1262, 1272, 1279, 1297, 1316, 1335, 1389, 1408, 1410, 1412, 1422, 1438, 1480, 1487, 1489, 1490, 1492, 1513, 1516, 1519, 1527, 1798, 1841, 3027, 3032, 3037, 3067, 3084, 3089, 3103, 3105, 3107, 3110, 3112, 3139, 3141, 3142, 3155, 3184
Zero-point energy: 159.3 kcal/mol
Entropy at 298.15 K (vibrations below 60 cm^-1 counted as 60): 509.2 J/(mol K)
Rotational constants (GHz): 1.090, 0.470, 0.411

## CC(=O)O[C@H]1COC(=O)[C@@H]1C(C)C, C9H14O4

Frequencies (harmonic, cm-1): 42, 56, 76, 85, 106, 124, 152, 182, 223, 240, 273, 282, 307, 381, 394, 450, 522, 568, 610, 646, 667, 719, 767, 850, 881, 893, 934, 938, 980, 1003, 1014, 1023, 1049, 1074, 1083, 1120, 1146, 1166, 1205, 1214, 1251, 1268, 1280, 1295, 1330, 1368, 1378, 1392, 1412, 1413, 1427, 1430, 1480, 1487, 1493, 1505, 1511, 1518, 1521, 1798, 1846, 3028, 3033, 3051, 3067, 3081, 3094, 3101, 3106, 3116, 3118, 3125, 3142, 3156, 3184
Zero-point energy: 141.9 kcal/mol
Entropy at 298.15 K (vibrations below 60 cm^-1 counted as 60): 488.1 J/(mol K)
Rotational constants (GHz): 1.178, 0.549, 0.469